**Bond dissociation enthalpy by substituent, calculated (isolated molecules, 298.15 K, from a machine-learned potential, ±3 kJ/mol)**

{"substituent": "cyclopropyl", "molecule": "Sc1cccc2ccc(C3CC3)cc12", "product": "Sc1cc[c]c2ccc(C3CC3)cc12 + [H]", "bond_dissociation_enthalpy_kj_per_mol": 474}
{"substituent": "ethyl", "molecule": "CCc1ccc2cccc(S)c2c1", "product": "CCc1ccc2[c]ccc(S)c2c1 + [H]", "bond_dissociation_enthalpy_kj_per_mol": 474}
{"substituent": "tert-butyl", "molecule": "CC(C)(C)c1ccc2cccc(S)c2c1", "product": "CC(C)(C)c1ccc2[c]ccc(S)c2c1 + [H]", "bond_dissociation_enthalpy_kj_per_mol": 474}
{"substituent": "acetamido", "molecule": "CC(=O)Nc1ccc2cccc(S)c2c1", "product": "CC(=O)Nc1ccc2[c]ccc(S)c2c1 + [H]", "bond_dissociation_enthalpy_kj_per_mol": 474}
{"substituent": "hydroxy", "molecule": "Oc1ccc2cccc(S)c2c1", "product": "Oc1ccc2[c]ccc(S)c2c1 + [H]", "bond_dissociation_enthalpy_kj_per_mol": 474}
{"substituent": "vinyl", "molecule": "C=Cc1ccc2cccc(S)c2c1", "product": "C=Cc1ccc2[c]ccc(S)c2c1 + [H]", "bond_dissociation_enthalpy_kj_per_mol": 474}
{"substituent": "fluoro", "molecule": "Fc1ccc2cccc(S)c2c1", "product": "Fc1ccc2[c]ccc(S)c2c1 + [H]", "bond_dissociation_enthalpy_kj_per_mol": 475}
{"substituent": "bromo", "molecule": "Sc1cccc2ccc(Br)cc12", "product": "Sc1cc[c]c2ccc(Br)cc12 + [H]", "bond_dissociation_enthalpy_kj_per_mol": 475}
{"substituent": "cyano", "molecule": "N#Cc1ccc2cccc(S)c2c1", "product": "N#Cc1ccc2[c]ccc(S)c2c1 + [H]", "bond_dissociation_enthalpy_kj_per_mol": 476}
{"substituent": "methoxycarbonyl", "molecule": "COC(=O)c1ccc2cccc(S)c2c1", "product": "COC(=O)c1ccc2[c]ccc(S)c2c1 + [H]", "bond_dissociation_enthalpy_kj_per_mol": 476}
{"substituent": "trifluoromethyl", "molecule": "FC(F)(F)c1ccc2cccc(S)c2c1", "product": "FC(F)(F)c1ccc2[c]ccc(S)c2c1 + [H]", "bond_dissociation_enthalpy_kj_per_mol": 476}
{"substituent": "acetyl", "molecule": "CC(=O)c1ccc2cccc(S)c2c1", "product": "CC(=O)c1ccc2[c]ccc(S)c2c1 + [H]", "bond_dissociation_enthalpy_kj_per_mol": 477}